Molecules in contact, calculated (isolated molecules, best geometry found, against the relaxed molecules far apart, from a machine-learned potential, ±0.1 kcal/mol)

pair	binding energy (kcal/mol)
CC(C)C[SiH3] with dimethylamine, CNC	3.2